# Computed bonds broken and formed (gas phase, 298.15 K, bond dissociation enthalpies in kcal/mol, ±0.5 kcal/mol)

NC(CO)C(=O)O + hydrogen chloride (Cl) -> O=C(O)C(Cl)CO + ammonia (N): ΔH 2.4 kcal/mol
  broken: C-N in NC(CO)C(=O)O 82.8, Cl-H in hydrogen chloride (Cl) 103.0
  formed: C-Cl in O=C(O)C(Cl)CO 76.2, N-H in ammonia (N) 107.2